Calculated proton affinities (isolated molecules, 298.15 K, ±2 kJ/mol)

**CC(C)(C)c1ccnc(N)c1**

ion formed,atom,proton affinity (kJ/mol)
CC(C)(C)c1cc[nH+]c(N)c1,N,972
CC(C)(C)c1ccnc([NH3+])c1,N,888

**NC1CC(CO)CCC1=O**

ion formed,atom,proton affinity (kJ/mol)
[NH3+]C1CC(CO)CCC1=O,N,952
NC1CC(CO)CCC1=[OH+],O,911

**CC(=O)C1CC(C)CN1**

ion formed,atom,proton affinity (kJ/mol)
CC(=O)C1CC(C)C[NH2+]1,N,966